# Computed reaction energies (isolated molecules, 298.15 K, from a machine-learned potential, ±0.7 kcal/mol)

reaction	ΔH (kcal/mol)
C=Cc1cc(Cl)n[nH]1 + methane (C) ⇌ ethylene (C=C) + Cc1cc(Cl)n[nH]1	6.3
C=Cc1cc(Cl)n[nH]1 + 1,3-butadiene (C=CC=C) ⇌ Clc1cc(C2CC=CCC2)[nH]n1	-38.7
C=Cc1cc(Cl)n[nH]1 + hydrogen chloride (Cl) ⇌ CC(Cl)c1cc(Cl)n[nH]1	-13.4
C=Cc1cc(Cl)n[nH]1 + water (O) ⇌ CC(O)c1cc(Cl)n[nH]1	-9.9
C=Cc1cc(NC(C)=O)n[nH]1 + water (O) ⇌ CC(=O)Nc1cc(CCO)[nH]n1	-8.8
C=Cc1cc(NC(C)=O)n[nH]1 + water (O) ⇌ CC(=O)Nc1cc(C(C)O)[nH]n1	-10.0
C=Cc1cc(NC(C)=O)n[nH]1 + hydrogen ([H][H]) ⇌ CCc1cc(NC(C)=O)n[nH]1	-28.1
C=Cc1cc(NC(C)=O)n[nH]1 + nitric acid (O[N+](=O)[O-]) ⇌ C=Cc1[nH]nc(NC(C)=O)c1[N+](=O)[O-] + water (O)	-26.3
C=Cc1cc(O)[nH]n1 + methane (C) ⇌ ethylene (C=C) + Cc1cc(O)[nH]n1	7.0
C=Cc1cc(O)[nH]n1 + water (O) ⇌ CC(O)c1cc(O)[nH]n1	-9.8
C=Cc1cc(O)[nH]n1 + nitric acid (O[N+](=O)[O-]) ⇌ C=Cc1n[nH]c(O)c1[N+](=O)[O-] + water (O)	-33.5
C=Cc1cc(O)[nH]n1 + 1,3-butadiene (C=CC=C) ⇌ Oc1cc(C2CC=CCC2)n[nH]1	-37.2